# Bond dissociation enthalpy by substituent (computed, isolated molecules, 298.15 K, machine-learned potential, ±1.9 kJ/mol)

substituent: molecule, product, bond dissociation enthalpy (kJ/mol)
dimethylamino: CN(C)c1cc(N)[nH]n1, CN(C)c1[c]c(N)[nH]n1 + [H], 502
tert-butyl: CC(C)(C)c1cc(N)[nH]n1, CC(C)(C)c1[c]c(N)[nH]n1 + [H], 502
phenyl: Nc1cc(-c2ccccc2)n[nH]1, Nc1[c]c(-c2ccccc2)n[nH]1 + [H], 503
isopropyl: CC(C)c1cc(N)[nH]n1, CC(C)c1[c]c(N)[nH]n1 + [H], 503
ethyl: CCc1cc(N)[nH]n1, CCc1[c]c(N)[nH]n1 + [H], 503
cyclopropyl: Nc1cc(C2CC2)n[nH]1, Nc1[c]c(C2CC2)n[nH]1 + [H], 503
methyl: Cc1cc(N)[nH]n1, Cc1[c]c(N)[nH]n1 + [H], 503
aminomethyl: NCc1cc(N)[nH]n1, NCc1[c]c(N)[nH]n1 + [H], 504
vinyl: C=Cc1cc(N)[nH]n1, C=Cc1[c]c(N)[nH]n1 + [H], 504
H: Nc1ccn[nH]1, Nc1[c]cn[nH]1 + [H], 505
amino: Nc1cc(N)[nH]n1, Nc1[c]c(N)[nH]n1 + [H], 505
benzyl: Nc1cc(Cc2ccccc2)n[nH]1, Nc1[c]c(Cc2ccccc2)n[nH]1 + [H], 505
hydroxymethyl: Nc1cc(CO)n[nH]1, Nc1[c]c(CO)n[nH]1 + [H], 506
acetoxy: CC(=O)Oc1cc(N)[nH]n1, CC(=O)Oc1[c]c(N)[nH]n1 + [H], 507
methylthio: CSc1cc(N)[nH]n1, CSc1[c]c(N)[nH]n1 + [H], 507
mercapto: Nc1cc(S)n[nH]1, Nc1[c]c(S)n[nH]1 + [H], 508
ethynyl: C#Cc1cc(N)[nH]n1, C#Cc1[c]c(N)[nH]n1 + [H], 508
methoxy: COc1cc(N)[nH]n1, COc1[c]c(N)[nH]n1 + [H], 510
hydroxy: Nc1cc(O)n[nH]1, Nc1[c]c(O)n[nH]1 + [H], 510
acetamido: CC(=O)Nc1cc(N)[nH]n1, CC(=O)Nc1[c]c(N)[nH]n1 + [H], 510
bromo: Nc1cc(Br)n[nH]1, Nc1[c]c(Br)n[nH]1 + [H], 511
trifluoromethyl: Nc1cc(C(F)(F)F)n[nH]1, Nc1[c]c(C(F)(F)F)n[nH]1 + [H], 511
chloro: Nc1cc(Cl)n[nH]1, Nc1[c]c(Cl)n[nH]1 + [H], 511
methoxycarbonyl: COC(=O)c1cc(N)[nH]n1, COC(=O)c1[c]c(N)[nH]n1 + [H], 511
cyano: N#Cc1cc(N)[nH]n1, N#Cc1[c]c(N)[nH]n1 + [H], 511
formyl: Nc1cc(C=O)n[nH]1, Nc1[c]c(C=O)n[nH]1 + [H], 511
acetyl: CC(=O)c1cc(N)[nH]n1, CC(=O)c1[c]c(N)[nH]n1 + [H], 511
fluoro: Nc1cc(F)n[nH]1, Nc1[c]c(F)n[nH]1 + [H], 512
carbamoyl: NC(=O)c1cc(N)[nH]n1, NC(=O)c1[c]c(N)[nH]n1 + [H], 512
carboxy: Nc1cc(C(=O)O)n[nH]1, Nc1[c]c(C(=O)O)n[nH]1 + [H], 514
methylsulfonyl: CS(=O)(=O)c1cc(N)[nH]n1, CS(=O)(=O)c1[c]c(N)[nH]n1 + [H], 515
nitro: Nc1cc([N+](=O)[O-])n[nH]1, Nc1[c]c([N+](=O)[O-])n[nH]1 + [H], 515

methylsulfonyl: CC(=O)OC(CC#N)CS(C)(=O)=O, CC(=O)O[C](CC#N)CS(C)(=O)=O + [H], 407
methoxymethyl: COCCC(CC#N)OC(C)=O, COCC[C](CC#N)OC(C)=O + [H], 414
dimethylamino: CC(=O)OC(CC#N)CN(C)C, CC(=O)O[C](CC#N)CN(C)C + [H], 417
H: CC(=O)OC(C)CC#N, C[C](CC#N)OC(C)=O + [H], 418
4-aminophenyl: CC(=O)OC(CC#N)Cc1ccc(N)cc1, CC(=O)O[C](CC#N)Cc1ccc(N)cc1 + [H], 420
allyl: C=CCCC(CC#N)OC(C)=O, C=CCC[C](CC#N)OC(C)=O + [H], 421
methoxycarbonyl: COC(=O)CC(CC#N)OC(C)=O, COC(=O)C[C](CC#N)OC(C)=O + [H], 422

vinyl: C=CC(C)F, C=C[C](C)F + [H], 347
2-thienyl: CC(F)c1cccs1, C[C](F)c1cccs1 + [H], 355
isopropenyl: C=C(C)C(C)F, C=C(C)[C](C)F + [H], 356
4-nitrophenyl: CC(F)c1ccc([N+](=O)[O-])cc1, C[C](F)c1ccc([N+](=O)[O-])cc1 + [H], 357
4-cyanophenyl: CC(F)c1ccc(C#N)cc1, C[C](F)c1ccc(C#N)cc1 + [H], 358
formyl: CC(F)C=O, C[C](F)C=O + [H], 360
4-(trifluoromethyl)phenyl: CC(F)c1ccc(C(F)(F)F)cc1, C[C](F)c1ccc(C(F)(F)F)cc1 + [H], 362
4-chlorophenyl: CC(F)c1ccc(Cl)cc1, C[C](F)c1ccc(Cl)cc1 + [H], 362
4-methylphenyl: Cc1ccc(C(C)F)cc1, C[C](F)c1ccc(C)cc1 + [H], 363
propynyl: CC#CC(C)F, CC#C[C](C)F + [H], 368
carboxy: CC(F)C(=O)O, C[C](F)C(=O)O + [H], 376
methoxycarbonyl: COC(=O)C(C)F, COC(=O)[C](C)F + [H], 378
cyano: CC(F)C#N, C[C](F)C#N + [H], 380
trimethylsilyl: CC(F)[Si](C)(C)C, C[C](F)[Si](C)(C)C + [H], 386
carbamoyl: CC(F)C(N)=O, C[C](F)C(N)=O + [H], 387
methylthio: CSC(C)F, CS[C](C)F + [H], 397
chloromethyl: CC(F)CCl, C[C](F)CCl + [H], 403
dimethylamino: CC(F)N(C)C, C[C](F)N(C)C + [H], 407
nitro: CC(F)[N+](=O)[O-], C[C](F)[N+](=O)[O-] + [H], 407
cyclobutyl: CC(F)C1CCC1, C[C](F)C1CCC1 + [H], 408
hydroxy: CC(O)F, C[C](O)F + [H], 409
methyl: CC(C)F, C[C](C)F + [H], 410
2-oxopropyl: CC(=O)CC(C)F, C[C](F)CC(C)=O + [H], 410
tert-butyl: CC(F)C(C)(C)C, C[C](F)C(C)(C)C + [H], 411
ethyl: CCC(C)F, CC[C](C)F + [H], 411
allyl: C=CCC(C)F, C=CC[C](C)F + [H], 411
benzyl: CC(F)Cc1ccccc1, C[C](F)Cc1ccccc1 + [H], 412
isopropyl: CC(C)C(C)F, C[C](F)C(C)C + [H], 412
methoxymethyl: COCC(C)F, COC[C](C)F + [H], 412
amino: CC(N)F, C[C](N)F + [H], 412
methoxy: COC(C)F, CO[C](C)F + [H], 412
bromo: CC(F)Br, C[C](F)Br + [H], 412
aminomethyl: CC(F)CN, C[C](F)CN + [H], 414
H: CCF, C[CH]F + [H], 415
propargyl: C#CCC(C)F, C#CC[C](C)F + [H], 415
phenoxy: CC(F)Oc1ccccc1, C[C](F)Oc1ccccc1 + [H], 415
difluoromethyl: CC(F)C(F)F, C[C](F)C(F)F + [H], 415
fluoromethyl: CC(F)CF, C[C](F)CF + [H], 416
trifluoromethyl: CC(F)C(F)(F)F, C[C](F)C(F)(F)F + [H], 420
fluoro: CC(F)F, C[C](F)F + [H], 423